Reaction thermochemistry (computed, isolated molecules, 298.15 K, ±0.5 kcal/mol):

| reaction | type | reaction enthalpy (kcal/mol) | Gibbs energy of reaction (kcal/mol) |
| --- | --- | --- | --- |
| OCCOB(O)O + ClCl (chlorine) ⇌ OB(O)OCC(O)Cl + Cl (hydrogen chloride) | chlorination of a saturated carbon | -32.1 | -31.5 |
| OCCOB(O)O ⇌ C=COB(O)O + O (water) | loss of water | 7.2 | -4.0 |
| OCCOB(O)O + C (methane) ⇌ CCO (ethanol) + COB(O)O | exchange of groups with methane | 6.3 | 3.6 |
| OCCOB(O)O + ClCl (chlorine) ⇌ OCC(Cl)OB(O)O + Cl (hydrogen chloride) | chlorination of a saturated carbon | -32.2 | -31.5 |
| OCCOB(O)O ⇌ O=CCOB(O)O + [H][H] (hydrogen) | loss of hydrogen from the alcohol | 20.1 | 11.1 |
| OCCOB(O)O + C (methane) ⇌ CCOB(O)O + CO (methanol) | exchange of groups with methane | 6.2 | 4.1 |